# Calculated conformers (isolated molecules, atoms numbered as in the SMILES, hydrogens last, from a machine-learned potential, ±0.4 kJ/mol)

## C#C[C@H](N[S@](C)=O)C(=O)O

conformer: shape, relative energy (kJ/mol)
1: C2-C3-N4-S5 150°; C3-N4-S5-C6 176°; C2-C3-C8-O9 95°; C3-C8-O10-H17 178°, 0.0
2: C2-C3-N4-S5 82°; C3-N4-S5-C6 177°; C2-C3-C8-O9 137°; C3-C8-O10-H17 -177°, 0.9
3: C2-C3-N4-S5 164°; C3-N4-S5-C6 -179°; C2-C3-C8-O9 -99°; C3-C8-O10-H17 178°, 4.1
4: C2-C3-N4-S5 78°; C3-N4-S5-C6 174°; C2-C3-C8-O9 154°; C3-C8-O10-H17 10°, 7.0
5: C2-C3-N4-S5 66°; C3-N4-S5-C6 175°; C2-C3-C8-O9 -15°; C3-C8-O10-H17 178°, 9.4

## C#C[C@H](NS)C(=O)O

1: C2-C3-N4-S5 172°; C3-N4-S5-H12 67°; C2-C3-C6-O7 104°; C3-C6-O8-H13 178°, 0.0
2: C2-C3-N4-S5 61°; C3-N4-S5-H12 -61°; C2-C3-C6-O7 96°; C3-C6-O8-H13 177°, 1.5
3: C2-C3-N4-S5 67°; C3-N4-S5-H12 -61°; C2-C3-C6-O7 -101°; C3-C6-O8-H13 -180°, 5.6
4: C2-C3-N4-S5 176°; C3-N4-S5-H12 66°; C2-C3-C6-O7 -93°; C3-C6-O8-H13 -178°, 6.7
5: C2-C3-N4-S5 -58°; C3-N4-S5-H12 -66°; C2-C3-C6-O7 138°; C3-C6-O8-H13 -177°, 8.5

## C#CC[C@H](NC(C)(C)C)C(=O)O

1: C2-C3-C4-N5 49°; C3-C4-N5-C6 102°; C4-N5-C6-C7 -174°; C3-C4-C10-O11 -46°; C4-C10-O12-H27 -3°; hydrogen bond O12-H···N5 1.86 Å, 0.0
2: C2-C3-C4-N5 63°; C3-C4-N5-C6 148°; C4-N5-C6-C7 170°; C3-C4-C10-O11 111°; C4-C10-O12-H27 177°, 8.0
3: C2-C3-C4-N5 179°; C3-C4-N5-C6 158°; C4-N5-C6-C7 -70°; C3-C4-C10-O11 -112°; C4-C10-O12-H27 -179°, 13.5
4: C2-C3-C4-N5 -63°; C3-C4-N5-C6 -48°; C4-N5-C6-C7 -164°; C3-C4-C10-O11 -18°; C4-C10-O12-H27 -9°; hydrogen bond O12-H···N5 1.97 Å, 15.4

## C#CC[C@H](NC(C)C)C(=O)O

1: C2-C3-C4-N5 -62°; C3-C4-N5-C6 152°; C4-N5-C6-C7 -73°; C3-C4-C9-O10 -73°; C4-C9-O11-H24 3°; hydrogen bond O11-H···N5 1.89 Å, 0.0
2: C2-C3-C4-N5 -58°; C3-C4-N5-C6 -38°; C4-N5-C6-C7 172°; C3-C4-C9-O10 -25°; C4-C9-O11-H24 -9°; hydrogen bond O11-H···N5 1.96 Å, 2.2
3: C2-C3-C4-N5 50°; C3-C4-N5-C6 102°; C4-N5-C6-C7 177°; C3-C4-C9-O10 -46°; C4-C9-O11-H24 -4°; hydrogen bond O11-H···N5 1.87 Å, 3.0
4: C2-C3-C4-N5 60°; C3-C4-N5-C6 170°; C4-N5-C6-C7 160°; C3-C4-C9-O10 -73°; C4-C9-O11-H24 -177°, 8.9
5: C2-C3-C4-N5 -68°; C3-C4-N5-C6 165°; C4-N5-C6-C7 -79°; C3-C4-C9-O10 100°; C4-C9-O11-H24 177°, 9.5

## C#CC[C@H](NCCO)C(=O)O

1: C2-C3-C4-N5 -60°; C3-C4-N5-C6 146°; C4-N5-C6-C7 67°; N5-C6-C7-O8 67°; C6-C7-O8-H21 -99°; hydrogen bond O11-H···N5 1.87 Å, 0.0
2: C2-C3-C4-N5 -179°; C3-C4-N5-C6 166°; C4-N5-C6-C7 66°; N5-C6-C7-O8 58°; C6-C7-O8-H21 -80°; hydrogen bond O8-H···O10 2.03 Å, 0.7
3: C2-C3-C4-N5 54°; C3-C4-N5-C6 144°; C4-N5-C6-C7 -177°; N5-C6-C7-O8 61°; C6-C7-O8-H21 -173°; hydrogen bond O11-H···N5 1.90 Å, 2.1
4: C2-C3-C4-N5 179°; C3-C4-N5-C6 176°; C4-N5-C6-C7 178°; N5-C6-C7-O8 -63°; C6-C7-O8-H21 171°, 6.8
5: C2-C3-C4-N5 -58°; C3-C4-N5-C6 -62°; C4-N5-C6-C7 103°; N5-C6-C7-O8 52°; C6-C7-O8-H21 -51°, 9.4

## C#CC[C@H](NCOC)C(=O)O

1: C2-C3-C4-N5 -59°; C3-C4-N5-C6 156°; C4-N5-C6-O7 -64°; N5-C6-O7-C8 176°; C3-C4-C9-O10 -77°; hydrogen bond O11-H···N5 1.95 Å, 0.0
2: C2-C3-C4-N5 -66°; C3-C4-N5-C6 159°; C4-N5-C6-O7 55°; N5-C6-O7-C8 80°; C3-C4-C9-O10 86°, 0.6
3: C2-C3-C4-N5 57°; C3-C4-N5-C6 149°; C4-N5-C6-O7 72°; N5-C6-O7-C8 -174°; C3-C4-C9-O10 -27°; hydrogen bond O11-H···O7 1.71 Å, 2.4
4: C2-C3-C4-N5 55°; C3-C4-N5-C6 43°; C4-N5-C6-O7 57°; N5-C6-O7-C8 -179°; C3-C4-C9-O10 -75°; hydrogen bond O11-H···N5 1.98 Å, 7.6
5: C2-C3-C4-N5 -56°; C3-C4-N5-C6 -51°; C4-N5-C6-O7 -53°; N5-C6-O7-C8 173°; C3-C4-C9-O10 -11°, 8.6